# Torsional profiles (calculated, gas phase, the rest relaxed at each angle, atoms numbered as in the SMILES, hydrogens last, ±0.1 kcal/mol)

## N[C@@H]1CC[C@@H](C(F)(F)F)C1

C4-C5-C6-F7 angle (degrees)	torsional energy (kcal/mol)
0	6.0
15	5.4
30	3.3
45	1.1
60	0.0
75	0.5
90	2.3
105	4.5
120	5.9
135	5.5
150	3.5
165	1.2
180	0.0
195	0.5
210	2.3
225	4.6
240	6.0
255	5.4
270	3.3
285	1.1
300	0.0
315	0.5
330	2.3
345	4.7

## c1cc(C2CC2)[nH]n1

C2-C3-C4-C5 angle (degrees)	torsional energy (kcal/mol)
0	0.1
15	0.0
30	0.0
45	0.1
60	0.2
75	0.1
90	0.0
105	0.0
120	0.1
135	0.2
150	0.4
165	0.7
180	0.8
195	0.7
210	0.4
225	0.2
240	0.1
255	0.0
270	0.0
285	0.1
300	0.2
315	0.1
330	0.0
345	0.0